**Isomers (computed, gas phase, 298.15 K)**

C6H9BrO (±0.8 kJ/mol):

isomer: ΔH relative to the lowest isomer listed (kJ/mol)
C=C[C@H]1CO[C@@H](Br)C1: 2.2
C=C[C@H]1CO[C@H](Br)C1: 0.0

C11H10N2O (±1 kJ/mol):

N#Cc1ccc(/C=C\C(=O)CN)cc1: 20.0
N#Cc1ccc(/C=C/C(=O)CN)cc1: 0.0

C10H13Cl (±2 kJ/mol):

CCCCc1cccc(Cl)c1: 9.9
CC[C@H](CCl)c1ccccc1: 8.9
CC(C)c1ccc(CCl)cc1: 6.1
CC(C)c1cccc(CCl)c1: 5.8
CCc1cccc(CCCl)c1: 3.9
CC[C@H](Cl)Cc1ccccc1: 0.0

C8H14FN2O2PS (±1 kJ/mol):

CP(C)/C(=C\S)N1C[C@](C)(F)[C@H]1[N+](=O)[O-]: 5.3
CP(C)/C(=C\S)N1C[C@](C)(F)[C@@H]1[N+](=O)[O-]: 5.0
CP(C)/C(=C/S)N1C[C@](C)(F)[C@H]1[N+](=O)[O-]: 0.1
CP(C)/C(=C/S)N1C[C@](C)(F)[C@@H]1[N+](=O)[O-]: 0.0

C14H23NS (±3 kJ/mol):

C(#C[C@H]1CCCCCCS1)[C@H]1CCCNC1: 143.2
CC(C)C#C[C@H]1CSC[C@@H]2NCCCC[C@@H]12: 110.1
C(=C/[C@H]1C[C@H]2CCC[C@@H]2CN1)/[C@@H]1CCSC1: 7.5
C(=C/[C@H]1CC[C@H]2CCS[C@H]21)/[C@H]1CCCNC1: 0.0

C11H11F3N2O (±3 kJ/mol):

C=C[C@H](N/C=C/c1ccncc1)OC(F)(F)F: 108.4
COc1ccc(C[C@](N)(C#N)C(F)(F)F)cc1: 50.9
N#C[C@](N)(CO)Cc1ccc(C(F)(F)F)cc1: 5.2
Cc1ccc(C[C@](N)(C#N)OC(F)(F)F)cc1: 4.0
NC[C@H]1C(=O)N[C@@H]1c1ccc(C(F)(F)F)cc1: 0.0

C11H19NO2 (±1 kJ/mol):

COC(=O)[C@H]1CC[C@H]2CCN[C@H]2CC1: 8.1
COC(=O)[C@H]1CC[C@@H]2CCN[C@H]2CC1: 5.8
COC(=O)[C@H]1CC[C@H]2CCN[C@@H]2CC1: 4.7
COC(=O)[C@H]1CC[C@@H]2CCN[C@@H]2CC1: 0.0

C8H5F3O3 (±3 kJ/mol):

O=C=C(Cc1ccco1)OC(F)(F)F: 94.1
O=C(CC(=O)C(F)(F)F)c1ccco1: 0.0